Conformers (computed, isolated molecules, atoms numbered as in the SMILES, hydrogens last, ±0.1 kcal/mol):

CC(=O)NC(=O)C(=O)CF:

conformer,shape,ΔE (kcal/mol)
1,C1-C2-N4-C5 -1°; C2-N4-C5-O6 0°; N4-C5-C7-O8 -1°; C5-C7-C9-F10 179°,0.00
2,C1-C2-N4-C5 -2°; C2-N4-C5-O6 -2°; N4-C5-C7-O8 15°; C5-C7-C9-F10 61°,2.43
3,C1-C2-N4-C5 179°; C2-N4-C5-O6 174°; N4-C5-C7-O8 -96°; C5-C7-C9-F10 -12°,3.66

CC(=O)NC(=O)C(=O)Cl:

conformer,shape,ΔE (kcal/mol)
1,C1-C2-N4-C5 1°; C2-N4-C5-O6 0°; N4-C5-C7-O8 0°,0.00
2,C1-C2-N4-C5 178°; C2-N4-C5-O6 180°; N4-C5-C7-O8 99°,3.89
3,C1-C2-N4-C5 -180°; C2-N4-C5-O6 -1°; N4-C5-C7-O8 1°,4.24

CC(=O)NC(=O)C(=O)OC(C)=O:

conformer,shape,ΔE (kcal/mol)
1,C1-C2-N4-C5 -3°; C2-N4-C5-O6 -3°; N4-C5-C7-O8 18°; C5-C7-O9-C10 51°; C7-O9-C10-C11 -157°,0.00
2,C1-C2-N4-C5 0°; C2-N4-C5-O6 0°; N4-C5-C7-O8 1°; C5-C7-O9-C10 -158°; C7-O9-C10-C11 -154°,1.74
3,C1-C2-N4-C5 0°; C2-N4-C5-O6 -1°; N4-C5-C7-O8 5°; C5-C7-O9-C10 180°; C7-O9-C10-C11 82°,2.30
4,C1-C2-N4-C5 -174°; C2-N4-C5-O6 167°; N4-C5-C7-O8 -82°; C5-C7-O9-C10 -22°; C7-O9-C10-C11 -180°,2.46

CC(=O)NC(=O)C(=O)Oc1ccccc1:

conformer,shape,ΔE (kcal/mol)
1,C1-C2-N4-C5 1°; C2-N4-C5-O6 0°; N4-C5-C7-O8 0°; C5-C7-O9-C10 -179°; C7-O9-C10-C11 124°,0.00
2,C1-C2-N4-C5 0°; C2-N4-C5-O6 1°; N4-C5-C7-O8 -2°; C5-C7-O9-C10 -180°; C7-O9-C10-C11 -86°,0.08
3,C1-C2-N4-C5 179°; C2-N4-C5-O6 176°; N4-C5-C7-O8 -88°; C5-C7-O9-C10 -179°; C7-O9-C10-C11 -115°,3.29
4,C1-C2-N4-C5 -180°; C2-N4-C5-O6 -1°; N4-C5-C7-O8 1°; C5-C7-O9-C10 -180°; C7-O9-C10-C11 -93°,4.50

CC(=O)NC(=O)C(=O)P(C)C:

conformer,shape,ΔE (kcal/mol)
1,C1-C2-N4-C5 -1°; C2-N4-C5-O6 0°; N4-C5-C7-O8 5°; C5-C7-P9-C10 60°,0.00
2,C1-C2-N4-C5 179°; C2-N4-C5-O6 -1°; N4-C5-C7-O8 5°; C5-C7-P9-C10 164°,4.20
3,C1-C2-N4-C5 -174°; C2-N4-C5-O6 -163°; N4-C5-C7-O8 67°; C5-C7-P9-C10 41°,4.71

CC(=O)NC(=O)C(=O)[S@](C)=O:

conformer,shape,ΔE (kcal/mol)
1,C1-C2-N4-C5 -168°; C2-N4-C5-O6 175°; N4-C5-C7-O8 -112°; C5-C7-S9-C10 99°,0.00
2,C1-C2-N4-C5 -170°; C2-N4-C5-O6 175°; N4-C5-C7-O8 -111°; C5-C7-S9-C10 100°,0.00
3,C1-C2-N4-C5 -1°; C2-N4-C5-O6 -1°; N4-C5-C7-O8 -1°; C5-C7-S9-C10 -71°,0.18
4,C1-C2-N4-C5 165°; C2-N4-C5-O6 -177°; N4-C5-C7-O8 112°; C5-C7-S9-C10 143°,0.35